**Calculated vibrations (gas phase, harmonic)**

COc1ccc(/C(=C/N)C2CC2)cc1, C12H15NO

Harmonic vibrations (cm^-1): 49, 53, 83, 104, 116, 172, 192, 244, 258, 275, 323, 348, 360, 409, 424, 448, 499, 524, 589, 598, 639, 644, 707, 736, 799, 815, 822, 831, 843, 887, 909, 946, 950, 974, 1000, 1030, 1053, 1083, 1084, 1104, 1130, 1134, 1141, 1183, 1197, 1207, 1213, 1225, 1250, 1282, 1322, 1328, 1336, 1356, 1418, 1455, 1470, 1479, 1506, 1511, 1518, 1554, 1619, 1642, 1661, 1704, 3018, 3085, 3125, 3135, 3147, 3155, 3178, 3185, 3188, 3203, 3216, 3224, 3240, 3560, 3674
Zero-point energy: 154.5 kcal/mol
Entropy at 298.15 K (vibrations below 60 cm^-1 counted as 60): 480.5 J/(mol K)
Rotational constants (GHz): 1.613, 0.342, 0.300

COc1ccc(/C(=C\N)C2CC2)cc1, C12H15NO

Harmonic vibrations (cm^-1): 42, 62, 81, 103, 128, 188, 202, 222, 258, 283, 319, 338, 380, 410, 428, 466, 507, 537, 568, 612, 651, 676, 695, 746, 793, 815, 828, 836, 856, 886, 900, 930, 960, 995, 1021, 1035, 1049, 1076, 1082, 1086, 1130, 1140, 1183, 1183, 1199, 1205, 1209, 1213, 1236, 1284, 1302, 1328, 1338, 1390, 1421, 1448, 1469, 1480, 1506, 1513, 1518, 1554, 1617, 1651, 1659, 1715, 3020, 3087, 3135, 3138, 3154, 3156, 3186, 3192, 3198, 3204, 3218, 3228, 3243, 3543, 3653
Zero-point energy: 154.8 kcal/mol
Entropy at 298.15 K (vibrations below 60 cm^-1 counted as 60): 478.8 J/(mol K)
Rotational constants (GHz): 1.373, 0.370, 0.305

O=C(NC(=O)c1nnno1)Nc1cc[nH]c1, C7H6N6O3

Harmonic vibrations (cm^-1): 32, 44, 64, 71, 99, 138, 150, 204, 227, 321, 345, 355, 426, 473, 484, 614, 622, 631, 640, 660, 681, 699, 700, 707, 760, 790, 801, 809, 844, 902, 909, 975, 981, 1014, 1046, 1081, 1086, 1092, 1166, 1212, 1260, 1292, 1321, 1397, 1420, 1431, 1486, 1520, 1523, 1576, 1622, 1636, 1763, 1799, 3253, 3281, 3312, 3536, 3586, 3701
Zero-point energy: 95.2 kcal/mol
Entropy at 298.15 K (vibrations below 60 cm^-1 counted as 60): 487.0 J/(mol K)
Rotational constants (GHz): 2.100, 0.210, 0.191

CC(=O)N[C@@H]1C[C@@H](S(N)(=O)=O)CC[C@@H]2SCCC[C@@]21CN, C13H25N3O3S2

Harmonic vibrations (cm^-1): 43, 49, 66, 84, 99, 111, 138, 147, 154, 181, 196, 204, 218, 225, 248, 258, 260, 282, 301, 310, 322, 344, 358, 370, 390, 409, 426, 434, 441, 464, 495, 523, 545, 575, 580, 616, 622, 682, 692, 709, 712, 730, 769, 792, 820, 848, 864, 894, 909, 926, 928, 952, 964, 970, 990, 1001, 1018, 1033, 1056, 1062, 1076, 1079, 1090, 1111, 1118, 1121, 1130, 1150, 1161, 1183, 1188, 1201, 1214, 1235, 1250, 1271, 1285, 1297, 1311, 1325, 1333, 1337, 1349, 1360, 1367, 1373, 1376, 1383, 1394, 1397, 1412, 1413, 1424, 1428, 1473, 1482, 1485, 1489, 1494, 1498, 1503, 1512, 1518, 1576, 1606, 1657, 1729, 3015, 3028, 3033, 3040, 3043, 3045, 3049, 3051, 3055, 3070, 3074, 3082, 3093, 3094, 3099, 3106, 3109, 3133, 3140, 3146, 3422, 3433, 3506, 3587, 3622
Zero-point energy: 248.8 kcal/mol
Entropy at 298.15 K (vibrations below 60 cm^-1 counted as 60): 620.5 J/(mol K)
Rotational constants (GHz): 0.377, 0.217, 0.155

CC(=O)N[C@@H]1C[C@H](S(N)(=O)=O)CC[C@@H]2SCCC[C@@]21CN, C13H25N3O3S2

Harmonic vibrations (cm^-1): 36, 48, 57, 71, 80, 88, 105, 139, 152, 177, 188, 200, 204, 229, 235, 243, 256, 276, 283, 306, 315, 322, 333, 358, 386, 406, 425, 435, 450, 468, 493, 527, 531, 571, 589, 603, 635, 643, 670, 686, 715, 725, 728, 791, 819, 853, 869, 892, 899, 910, 932, 950, 966, 978, 986, 1003, 1017, 1038, 1060, 1062, 1070, 1076, 1089, 1092, 1104, 1121, 1139, 1153, 1162, 1175, 1180, 1194, 1212, 1238, 1255, 1272, 1286, 1297, 1310, 1317, 1324, 1342, 1348, 1355, 1363, 1370, 1375, 1388, 1392, 1399, 1402, 1410, 1422, 1429, 1473, 1480, 1486, 1489, 1496, 1497, 1502, 1512, 1518, 1568, 1593, 1656, 1728, 2997, 3004, 3028, 3036, 3042, 3043, 3051, 3054, 3061, 3073, 3077, 3084, 3087, 3093, 3101, 3106, 3110, 3132, 3148, 3154, 3464, 3503, 3535, 3583, 3647
Zero-point energy: 248.3 kcal/mol
Entropy at 298.15 K (vibrations below 60 cm^-1 counted as 60): 634.4 J/(mol K)
Rotational constants (GHz): 0.313, 0.227, 0.152

C=C[C@@H](O)C[C@@H](C=C)C(C)=O, C9H14O2

Harmonic vibrations (cm^-1): 30, 47, 68, 73, 104, 130, 156, 220, 244, 281, 296, 339, 348, 384, 400, 467, 540, 584, 627, 667, 703, 789, 884, 934, 941, 952, 971, 981, 1019, 1021, 1025, 1038, 1082, 1109, 1155, 1170, 1196, 1230, 1273, 1298, 1317, 1323, 1335, 1368, 1381, 1398, 1422, 1456, 1467, 1474, 1475, 1484, 1685, 1692, 1770, 3037, 3041, 3049, 3081, 3107, 3112, 3142, 3143, 3151, 3153, 3162, 3237, 3239, 3837
Zero-point energy: 133.4 kcal/mol
Entropy at 298.15 K (vibrations below 60 cm^-1 counted as 60): 475.4 J/(mol K)
Rotational constants (GHz): 1.630, 0.642, 0.571